Isomers (calculated, gas phase, 298.15 K)

C12H14N2O3 (±1.1 kJ/mol):

isomer	ΔH relative to the lowest isomer listed (kJ/mol)
C=C[C@H](OC/C=C\c1ccc(N)cc1)[N+](=O)[O-]	7
C=C[C@H](OC/C=C/c1ccc(N)cc1)[N+](=O)[O-]	0

C11H11NO2 (±1 kJ/mol):

isomer	ΔH relative to the lowest isomer listed (kJ/mol)
CC(=O)[C@H]1C(=O)N[C@@H]1c1ccccc1	0
CC(=O)[C@H]1C(=O)N[C@H]1c1ccccc1	12

C7H11NO3 (±0.9 kJ/mol):

isomer	ΔH relative to the lowest isomer listed (kJ/mol)
C=C(C)/C(CC(=O)OC)=N/O	0
C=C(C)/C(CC(=O)OC)=N\O	13

C12H16BN3O3 (±1.2 kJ/mol):

isomer	ΔH relative to the lowest isomer listed (kJ/mol)
C[C@H](c1cccnn1)c1ncc([C@H](C)CB(O)O)o1	0
C[C@H](c1cccnn1)c1ncc([C@@H](C)CB(O)O)o1	6

C14H20F3N3O3S (±1.4 kJ/mol):

isomer	ΔH relative to the lowest isomer listed (kJ/mol)
CC(C)[C@]12CCO[C@H]1N[C@@H](S(=O)(=O)c1nc(C(F)(F)F)c[nH]1)CC2	0
CC(C)[C@]12CCO[C@H]1N[C@H](S(=O)(=O)c1nc(C(F)(F)F)c[nH]1)CC2	4
CC(C)[C@]12CCO[C@@H]1N[C@@H](S(=O)(=O)c1nc(C(F)(F)F)c[nH]1)CC2	51
CC(C)[C@]12CCO[C@@H]1N[C@H](S(=O)(=O)c1nc(C(F)(F)F)c[nH]1)CC2	39

C14H19N3O4 (±4 kJ/mol):

isomer	ΔH relative to the lowest isomer listed (kJ/mol)
CC(=O)[C@]1(OC2CC2)CCCC[C@H]1NC(=O)c1ncno1	147
O=C(O[C@H](CC(=O)C1CC1)[C@@H]1NCCCO1)c1ncc[nH]1	54
NCc1cccc(Oc2cnn(CCCOCO)c2)c1O	116
CCO[C@]1(C#Cc2cc([N+](=O)[O-])[nH]n2)CCCCCCO1	504
Cc1nc(OC(=O)[C@@H]2CC[C@@H](/C=N/O)CC2)c(O)cc1N	38
NC(=O)c1c([N+](=O)[O-])ccc(CNC2CCCCC2)c1O	145
O=C(Oc1conn1)[C@]12CNCC[C@H]1C[C@H]1COC[C@@H]1C2	180
O=C(Oc1ncn[nH]1)[C@]12OCC[C@H]3CCCC[C@@]31CCO2	0

C4H4N2 (±0.7 kJ/mol):

isomer	ΔH relative to the lowest isomer listed (kJ/mol)
C=C/C=N\C#N	2
C=C/C=N/C#N	0

C8H11ClO (±0.8 kJ/mol):

isomer	ΔH relative to the lowest isomer listed (kJ/mol)
O=C1[C@@H](C2CC2)CC[C@H]1Cl	0
O=C1[C@H](Cl)CC[C@H]1C1CC1	3